Bond lengths and angles of N[C@@H]1CCCC[C@H]1C(F)(F)F, calculated (isolated molecules, atoms numbered as in the SMILES, hydrogens last):

| bond | length (Å) |
| --- | --- |
| N1-C2 | 1.461 |
| C2-C3 | 1.525 |
| C3-C4 | 1.521 |
| C4-C5 | 1.521 |
| C5-C6 | 1.522 |
| C6-C7 | 1.533 |
| C7-C8 | 1.514 |
| C8-F9 | 1.341 |
| C8-F10 | 1.340 |
| C8-F11 | 1.343 |
| C7-C2 | 1.534 |

| angle | value (degrees) |
| --- | --- |
| N1-C2-C3 | 107.4 |
| N1-C2-C7 | 111.2 |
| C3-C2-C7 | 109.8 |
| C2-C3-C4 | 112.9 |
| C3-C4-C5 | 110.1 |
| C4-C5-C6 | 110.6 |
| C5-C6-C7 | 111.7 |
| C6-C7-C8 | 108.7 |
| C6-C7-C2 | 111.2 |
| C8-C7-C2 | 112.5 |
| C7-C8-F9 | 113.3 |
| C7-C8-F10 | 111.6 |
| C7-C8-F11 | 111.9 |
| F9-C8-F10 | 106.3 |